Computed proton affinities (isolated molecules, 298.15 K, machine-learned potential, ±0.02 eV)

CS(=O)(=O)C1CCN1

{"ion_formed": "CS(=O)(=O)C1CC[NH2+]1", "atom": "N", "proton_affinity_ev": 9.380}

CSC1CCN1

{"ion_formed": "CSC1CC[NH2+]1", "atom": "N", "proton_affinity_ev": 9.747}
{"ion_formed": "C[SH+]C1CCN1", "atom": "S", "proton_affinity_ev": 8.898}

C[Si](C)(C)C1CCN1

{"ion_formed": "C[Si](C)(C)C1CC[NH2+]1", "atom": "N", "proton_affinity_ev": 10.077}